Conformers (computed, gas phase, atoms numbered as in the SMILES, hydrogens last, machine-learned potential, ±0.4 kJ/mol)

**CC(C)(C)COC(=O)c1cccc(C#N)c1**

{"conformer": "1", "shape": "C1-C2-C5-O6 61°; C2-C5-O6-C7 -179°; C5-O6-C7-O8 0°; O6-C7-C9-C10 179°", "relative_energy_kj_per_mol": 0.00}
{"conformer": "2", "shape": "C1-C2-C5-O6 61°; C2-C5-O6-C7 180°; C5-O6-C7-O8 0°; O6-C7-C9-C10 0°", "relative_energy_kj_per_mol": 1.23}
{"conformer": "3", "shape": "C1-C2-C5-O6 -62°; C2-C5-O6-C7 104°; C5-O6-C7-O8 1°; O6-C7-C9-C10 180°", "relative_energy_kj_per_mol": 1.32}
{"conformer": "4", "shape": "C1-C2-C5-O6 179°; C2-C5-O6-C7 104°; C5-O6-C7-O8 2°; O6-C7-C9-C10 0°", "relative_energy_kj_per_mol": 2.38}

**CC(C)(C)COC(=O)c1cccc(C(=O)O)c1**

{"conformer": "1", "shape": "C1-C2-C5-O6 61°; C2-C5-O6-C7 179°; C5-O6-C7-O8 0°; O6-C7-C9-C10 -179°; C12-C13-C14-O15 0°", "relative_energy_kj_per_mol": 0.00}
{"conformer": "2", "shape": "C1-C2-C5-O6 61°; C2-C5-O6-C7 -180°; C5-O6-C7-O8 0°; O6-C7-C9-C10 180°; C12-C13-C14-O15 180°", "relative_energy_kj_per_mol": 0.12}
{"conformer": "3", "shape": "C1-C2-C5-O6 61°; C2-C5-O6-C7 180°; C5-O6-C7-O8 0°; O6-C7-C9-C10 0°; C12-C13-C14-O15 1°", "relative_energy_kj_per_mol": 1.20}
{"conformer": "4", "shape": "C1-C2-C5-O6 62°; C2-C5-O6-C7 -179°; C5-O6-C7-O8 0°; O6-C7-C9-C10 1°; C12-C13-C14-O15 -180°", "relative_energy_kj_per_mol": 2.85}

**CC(C)(C)COC(=O)c1cccc(C(C)(C)C)c1**

{"conformer": "1", "shape": "C1-C2-C5-O6 -180°; C2-C5-O6-C7 179°; C5-O6-C7-O8 0°; O6-C7-C9-C10 179°; C12-C13-C14-C15 178°", "relative_energy_kj_per_mol": 0.00}
{"conformer": "2", "shape": "C1-C2-C5-O6 61°; C2-C5-O6-C7 -178°; C5-O6-C7-O8 0°; O6-C7-C9-C10 1°; C12-C13-C14-C15 1°", "relative_energy_kj_per_mol": 0.11}
{"conformer": "3", "shape": "C1-C2-C5-O6 -60°; C2-C5-O6-C7 -180°; C5-O6-C7-O8 1°; O6-C7-C9-C10 179°; C12-C13-C14-C15 -124°", "relative_energy_kj_per_mol": 0.17}
{"conformer": "4", "shape": "C1-C2-C5-O6 62°; C2-C5-O6-C7 -174°; C5-O6-C7-O8 1°; O6-C7-C9-C10 -176°; C12-C13-C14-C15 -60°", "relative_energy_kj_per_mol": 0.24}
{"conformer": "5", "shape": "C1-C2-C5-O6 62°; C2-C5-O6-C7 -103°; C5-O6-C7-O8 -1°; O6-C7-C9-C10 3°; C12-C13-C14-C15 121°", "relative_energy_kj_per_mol": 1.44}

**CC(C)(C)COC(=O)c1cccc(C(N)=O)c1**

{"conformer": "1", "shape": "C1-C2-C5-O6 -180°; C2-C5-O6-C7 -179°; C5-O6-C7-O8 0°; O6-C7-C9-C10 2°; C12-C13-C14-N15 164°", "relative_energy_kj_per_mol": 0.00}
{"conformer": "2", "shape": "C1-C2-C5-O6 -61°; C2-C5-O6-C7 180°; C5-O6-C7-O8 0°; O6-C7-C9-C10 179°; C12-C13-C14-N15 -162°", "relative_energy_kj_per_mol": 1.16}
{"conformer": "3", "shape": "C1-C2-C5-O6 -179°; C2-C5-O6-C7 -105°; C5-O6-C7-O8 -2°; O6-C7-C9-C10 0°; C12-C13-C14-N15 165°", "relative_energy_kj_per_mol": 1.22}
{"conformer": "4", "shape": "C1-C2-C5-O6 180°; C2-C5-O6-C7 -180°; C5-O6-C7-O8 0°; O6-C7-C9-C10 180°; C12-C13-C14-N15 21°", "relative_energy_kj_per_mol": 2.09}
{"conformer": "5", "shape": "C1-C2-C5-O6 -60°; C2-C5-O6-C7 -105°; C5-O6-C7-O8 -3°; O6-C7-C9-C10 178°; C12-C13-C14-N15 -21°", "relative_energy_kj_per_mol": 3.74}